Computed conformers (isolated molecules, atoms numbered as in the SMILES, hydrogens last, ±0.1 kcal/mol):

NC(=O)N1CC[C@@H]([N+](=O)[O-])CC1=O

{"conformer": "1", "shape": "H14-N1-C2-O3 -5°; N1-C2-N4-C5 -179°; C6-C7-N8-O9 100°; hydrogen bond N1-H···O13 1.82 Å", "relative_energy_kcal_per_mol": 0.00}
{"conformer": "2", "shape": "H14-N1-C2-O3 175°; N1-C2-N4-C5 -179°; C6-C7-N8-O9 60°; hydrogen bond N1-H···O13 1.83 Å", "relative_energy_kcal_per_mol": 0.70}
{"conformer": "3", "shape": "H14-N1-C2-O3 0°; N1-C2-N4-C5 179°; C6-C7-N8-O9 54°; hydrogen bond N1-H···O13 1.85 Å", "relative_energy_kcal_per_mol": 0.71}
{"conformer": "4", "shape": "H14-N1-C2-O3 -3°; N1-C2-N4-C5 -180°; C6-C7-N8-O9 57°; hydrogen bond N1-H···O13 1.85 Å", "relative_energy_kcal_per_mol": 1.42}

CC(=O)/N=C\B(O)O

{"conformer": "1", "shape": "C1-C2-N4-C5 125°; N4-C5-B6-O7 31°; C5-B6-O7-H13 0°; C5-B6-O8-H14 -179°; hydrogen bond O7-H···O3 1.88 Å", "relative_energy_kcal_per_mol": 0.00}
{"conformer": "2", "shape": "C1-C2-N4-C5 123°; N4-C5-B6-O7 32°; C5-B6-O7-H13 0°; C5-B6-O8-H14 2°; hydrogen bond O7-H···O3 1.91 Å", "relative_energy_kcal_per_mol": 3.18}
{"conformer": "3", "shape": "C1-C2-N4-C5 118°; N4-C5-B6-O7 -51°; C5-B6-O7-H13 177°; C5-B6-O8-H14 -6°", "relative_energy_kcal_per_mol": 3.84}